## Electron affinities of radicals, calculated (gas phase, 298.15 K, ±2 kJ/mol)

radical,anion,electron affinity (kJ/mol)
CC(=O)N[N]C1OCCC1Cl,CC(=O)N[N-]C1OCCC1Cl,154
CCCCCC[O],CCCCCC[O-],178
CC(=O)[N]NC1OCCC1Cl,CC(=O)[N-]NC1OCCC1Cl,208
[CH2]C(=O)NNC1OCCC1Cl,[CH2-]C(=O)NNC1OCCC1Cl,210
O=C1OCC(F)[C]1Oc1ccccc1,O=C1OCC(F)[C-]1Oc1ccccc1,239
[C]#CC1COC(N)C1,[C-]#CC1COC(N)C1,311